Reaction energies (computed, isolated molecules, 298.15 K, ±3 kJ/mol)

reaction: type; reaction enthalpy (kJ/mol); ΔG (kJ/mol)
- COC(=O)C1CC1=O + C#N ⇌ COC(=O)C1CC1(O)C#N: addition of hydrogen cyanide to the carbonyl group; -114; -65
- COC(=O)C1CC1=O + NO ⇌ COC(=O)C1CC1=NO + O: oxime formation; -48; -42
- COC(=O)C1CC1=O + [H][H] ⇌ COC(=O)C1CC1O: hydrogenation of the C=O bond; -136; -95
- COC(=O)C1CC1=O + O ⇌ CO + O=C(O)C1CC1=O: hydrolysis of the C(=O)-O bond; 22; 17
- COC(=O)C1CC1=O + ClCl ⇌ O=C1CC1C(=O)OCCl + Cl: chlorination of a saturated carbon; -116; -113
- COC(=O)C1CC1=O + C ⇌ CC1CC1=O + COC=O: exchange of groups with methane; 40; 31
- COC(=O)C1CC1=O + CN ⇌ CN=C1CC1C(=O)OC + O: imine formation with methylamine; -23; -18
- COC(=O)C1CC1=O + CO ⇌ COC(=O)C1CC1(O)OC: addition of methanol to the carbonyl group; -101; -44
- COc1ccc(C2CC2=O)cc1 + ClCl ⇌ COc1ccc(C2CC2=O)c(Cl)c1 + Cl: chlorination of the aromatic ring; -126; -123
- COc1ccc(C2CC2=O)cc1 + O[N+](=O)[O-] ⇌ COc1ccc(C2CC2=O)cc1[N+](=O)[O-] + O: nitration of the aromatic ring with nitric acid; -103; -97
- COc1ccc(C2CC2=O)cc1 + NO ⇌ COc1ccc(C2CC2=NO)cc1 + O: oxime formation; -53; -46
- COc1ccc(C2CC2=O)cc1 + O ⇌ COc1ccc(C2CC2(O)O)cc1: hydration of the carbonyl group; -71; -22
- COc1ccc(C2CC2=O)cc1 + ClCl ⇌ COc1ccc(C2CC2=O)cc1Cl + Cl: chlorination of the aromatic ring; -115; -113
- COc1ccc(C2CC2=O)cc1 + ClCl ⇌ O=C1CC1c1ccc(OCCl)cc1 + Cl: chlorination of a saturated carbon; -125; -122
- COc1ccc(C2CC2=O)cc1 + CN ⇌ CN=C1CC1c1ccc(OC)cc1 + O: imine formation with methylamine; -24; -19
- COc1ccc(C2CC2=O)cc1 + C#N ⇌ COc1ccc(C2CC2(O)C#N)cc1: addition of hydrogen cyanide to the carbonyl group; -112; -65
- N#CCC1CC1=O + C ⇌ CC#N + CC1CC1=O: exchange of groups with methane; -1; -5
- N#CCC1CC1=O + O ⇌ NC(=O)CC1CC1=O: addition of water to the C≡N bond; -85; -36
- N#CCC1CC1=O + O ⇌ N#CCC1CC1(O)O: hydration of the carbonyl group; -80; -29
- N#CCC1CC1=O + C ⇌ C#N + CCC1CC1=O: exchange of groups with methane; 32; 31
- N#CCC1CC1=O + CN ⇌ CN=C1CC1CC#N + O: imine formation with methylamine; -27; -22
- N#CCC1CC1=O + ClCl ⇌ N#CCC1(Cl)CC1=O + Cl: chlorination of a saturated carbon; -107; -104
- N#CCC1CC1=O + NO ⇌ N#CCC1CC1=NO + O: oxime formation; -54; -48
- N#CCC1CC1=O + [H][H] ⇌ N#CCC1CC1O: hydrogenation of the C=O bond; -131; -92